## Conformers (computed, isolated molecules, atoms numbered as in the SMILES, hydrogens last, ±0.4 kJ/mol)

### C[C@@H]1C[C@@H](C#N)[C@@H](CC(=O)c2cc[nH]c2Nc2nccs2)N1

| conformer | shape | ΔE (kJ/mol) |
| --- | --- | --- |
| 1 | C4-C7-C8-C9 -66°; C7-C8-C9-O10 -4°; C8-C9-C11-C12 0°; N14-C15-N16-C17 -2°; C15-N16-C17-N18 1°; hydrogen bond N14-H···N18 2.07 Å; hydrogen bond N16-H···O10 1.95 Å | 0.00 |
| 2 | C4-C7-C8-C9 -177°; C7-C8-C9-O10 5°; C8-C9-C11-C12 1°; N14-C15-N16-C17 -1°; C15-N16-C17-N18 1°; hydrogen bond N14-H···N18 2.08 Å; hydrogen bond N16-H···O10 1.95 Å | 2.39 |
| 3 | C4-C7-C8-C9 -177°; C7-C8-C9-O10 1°; C8-C9-C11-C12 0°; N14-C15-N16-C17 2°; C15-N16-C17-N18 -1°; hydrogen bond N14-H···N18 2.07 Å; hydrogen bond N16-H···O10 1.96 Å | 3.76 |
| 4 | C4-C7-C8-C9 -66°; C7-C8-C9-O10 94°; C8-C9-C11-C12 -2°; N14-C15-N16-C17 0°; C15-N16-C17-N18 1°; hydrogen bond N14-H···N18 2.07 Å; hydrogen bond N16-H···O10 1.94 Å | 7.06 |

### C[C@@H]1C[C@H](C#N)[C@@H](CC(=O)c2cc[nH]c2Nc2nccs2)N1

| conformer | shape | ΔE (kJ/mol) |
| --- | --- | --- |
| 1 | C4-C7-C8-C9 57°; C7-C8-C9-O10 74°; C8-C9-C11-C12 0°; N14-C15-N16-C17 0°; C15-N16-C17-N18 -1°; hydrogen bond N14-H···N18 2.07 Å; hydrogen bond N16-H···O10 1.93 Å; hydrogen bond N22-H···O10 2.17 Å | 0.00 |
| 2 | C4-C7-C8-C9 59°; C7-C8-C9-O10 78°; C8-C9-C11-C12 -1°; N14-C15-N16-C17 0°; C15-N16-C17-N18 1°; hydrogen bond N14-H···N18 2.07 Å; hydrogen bond N16-H···O10 1.93 Å; hydrogen bond N22-H···O10 2.21 Å | 0.05 |
| 3 | C4-C7-C8-C9 -179°; C7-C8-C9-O10 -4°; C8-C9-C11-C12 0°; N14-C15-N16-C17 0°; C15-N16-C17-N18 1°; hydrogen bond N14-H···N18 2.07 Å; hydrogen bond N16-H···O10 1.96 Å | 0.81 |
| 4 | C4-C7-C8-C9 -175°; C7-C8-C9-O10 84°; C8-C9-C11-C12 -2°; N14-C15-N16-C17 2°; C15-N16-C17-N18 -1°; hydrogen bond N14-H···N18 2.07 Å; hydrogen bond N16-H···O10 1.92 Å | 8.76 |
| 5 | C4-C7-C8-C9 -57°; C7-C8-C9-O10 94°; C8-C9-C11-C12 -5°; N14-C15-N16-C17 1°; C15-N16-C17-N18 -2°; hydrogen bond N14-H···N18 2.08 Å; hydrogen bond N16-H···O10 1.94 Å | 9.52 |